## Calculated bonds broken and formed (isolated molecules, 298.15 K, bond dissociation enthalpies in kJ/mol, ±2 kJ/mol)

CC(C)(C#N)CCO + Br -> OCBr + CC(C)(C)C#N: ΔH 11.3 kJ/mol
  broken: C-C in CC(C)(C#N)CCO 367.5, Br-H in Br 364.7
  formed: C-Br in OCBr 287.5, C-H in CC(C)(C)C#N 433.4